Reaction enthalpies from bond strengths, calculated (isolated molecules, 298.15 K, bond dissociation enthalpies in kJ/mol, ±1.9 kJ/mol)

C=CCC(N)CO + hydrogen bromide, Br → C=CCBr + ethanolamine, NCCO
Broken: C-C in C=CCC(N)CO 290.9, Br-H in hydrogen bromide, Br 364.7
Formed: C-Br in C=CCBr 234.9, C-H in ethanolamine, NCCO 391.3
ΔH = 655.6 - 626.2 = 29.4 kJ/mol

N#Cc1nc(C=O)co1 + hydrogen peroxide, OO → N#CO + O=Cc1coc(O)n1
Broken: C-C in N#Cc1nc(C=O)co1 554.5, O-O in hydrogen peroxide, OO 209.5
Formed: C-O in N#CO 491.9, C-O in O=Cc1coc(O)n1 511.9
ΔH = 764.0 - 1003.8 = -239.8 kJ/mol

NC1=CC1C(F)(F)F + hydrogen, [H][H] → NC1=CC1 + fluoroform, FC(F)F
Broken: C-C in NC1=CC1C(F)(F)F 411.4, H-H in hydrogen, [H][H] 435.4
Formed: C-H in NC1=CC1 397.7, C-H in fluoroform, FC(F)F 446.1
ΔH = 846.8 - 843.8 = 3.0 kJ/mol

CC#CC(C)C#N + hydrogen peroxide, OO → CC(O)C#N + CC#CO
Broken: C-C in CC#CC(C)C#N 469.3, O-O in hydrogen peroxide, OO 209.5
Formed: C-O in CC(O)C#N 353.3, C-O in CC#CO 504.0
ΔH = 678.8 - 857.3 = -178.5 kJ/mol

ON1CCCC1 + chloromethane, CCl → methane, C + ON1CCCC1Cl
Broken: H-C in ON1CCCC1 390.0, C-Cl in chloromethane, CCl 349.7
Formed: H-C in methane, C 438.0, C-Cl in ON1CCCC1Cl 344.3
ΔH = 739.7 - 782.3 = -42.6 kJ/mol